Conformers (computed, isolated molecules, atoms numbered as in the SMILES, hydrogens last, from a machine-learned potential, ±0.4 kJ/mol)

CC(=O)O[C@H](CCO)S(C)(=O)=O

conformer,shape,ΔE (kJ/mol)
1,C1-C2-O4-C5 -170°; C2-O4-C5-C6 -132°; O4-C5-C6-C7 179°; C5-C6-C7-O8 81°; C6-C7-O8-H21 -82°; hydrogen bond O8-H···O12 1.93 Å,0.00
2,C1-C2-O4-C5 174°; C2-O4-C5-C6 -143°; O4-C5-C6-C7 65°; C5-C6-C7-O8 57°; C6-C7-O8-H21 69°,3.59
3,C1-C2-O4-C5 175°; C2-O4-C5-C6 -143°; O4-C5-C6-C7 61°; C5-C6-C7-O8 56°; C6-C7-O8-H21 179°,3.77
4,C1-C2-O4-C5 176°; C2-O4-C5-C6 -137°; O4-C5-C6-C7 168°; C5-C6-C7-O8 87°; C6-C7-O8-H21 -69°; hydrogen bond O8-H···O11 1.94 Å,4.22
5,C1-C2-O4-C5 176°; C2-O4-C5-C6 -100°; O4-C5-C6-C7 69°; C5-C6-C7-O8 -74°; C6-C7-O8-H21 172°,8.08

CC(=O)O[C@H](CCO)c1ccncc1

conformer,shape,ΔE (kJ/mol)
1,C1-C2-O4-C5 -176°; C2-O4-C5-C6 -98°; O4-C5-C6-C7 65°; C5-C6-C7-O8 60°; C6-C7-O8-H23 -80°; hydrogen bond O8-H···O3 2.00 Å,0.00
2,C1-C2-O4-C5 -177°; C2-O4-C5-C6 -162°; O4-C5-C6-C7 64°; C5-C6-C7-O8 61°; C6-C7-O8-H23 -177°,10.53

CC(=O)O[C@H](CCc1ccccc1)B(O)O

conformer,shape,ΔE (kJ/mol)
1,C1-C2-O4-C5 170°; C2-O4-C5-C6 -159°; O4-C5-C6-C7 58°; C5-C6-C7-C8 57°; C6-C7-C8-C9 74°; hydrogen bond O15-H···O3 1.87 Å,0.00
2,C1-C2-O4-C5 179°; C2-O4-C5-C6 -78°; O4-C5-C6-C7 -49°; C5-C6-C7-C8 -59°; C6-C7-C8-C9 -71°,4.81
3,C1-C2-O4-C5 171°; C2-O4-C5-C6 -161°; O4-C5-C6-C7 -51°; C5-C6-C7-C8 -60°; C6-C7-C8-C9 -87°; hydrogen bond O15-H···O3 1.90 Å,8.13
4,C1-C2-O4-C5 177°; C2-O4-C5-C6 -157°; O4-C5-C6-C7 62°; C5-C6-C7-C8 179°; C6-C7-C8-C9 -88°; hydrogen bond O16-H···O3 1.94 Å,15.55
5,C1-C2-O4-C5 -177°; C2-O4-C5-C6 -165°; O4-C5-C6-C7 -55°; C5-C6-C7-C8 -60°; C6-C7-C8-C9 -59°,22.21

CC(=O)O[C@H](CCc1ccccc1)C(C)=O

conformer,shape,ΔE (kJ/mol)
1,C1-C2-O4-C5 -177°; C2-O4-C5-C6 -177°; O4-C5-C6-C7 61°; C5-C6-C7-C8 60°; C6-C7-C8-C9 -101°,0.00
2,C1-C2-O4-C5 176°; C2-O4-C5-C6 -162°; O4-C5-C6-C7 59°; C5-C6-C7-C8 57°; C6-C7-C8-C9 72°,2.81
3,C1-C2-O4-C5 176°; C2-O4-C5-C6 -76°; O4-C5-C6-C7 -56°; C5-C6-C7-C8 73°; C6-C7-C8-C9 -122°,2.95
4,C1-C2-O4-C5 179°; C2-O4-C5-C6 -77°; O4-C5-C6-C7 -38°; C5-C6-C7-C8 -54°; C6-C7-C8-C9 -58°,4.07
5,C1-C2-O4-C5 -171°; C2-O4-C5-C6 -165°; O4-C5-C6-C7 -66°; C5-C6-C7-C8 -83°; C6-C7-C8-C9 -68°,4.63